Isomers, computed (gas phase, 298.15 K)

C10H19NO2 (±0.01 eV)

isomer: enthalpy above the lowest of these (eV)
COC(=O)[C@@H]1CCC[C@H](C(C)C)N1: 0.000
COC(=O)[C@@H]1CCC[C@@H](C(C)C)N1: 0.005

C5H8FNO2 (±0.008 eV)

CC(=O)OC/C=N/CF: 0.000
CC(=O)OC/C=N\CF: 0.151

C4H6BNO2 (±0.008 eV)

N#CC/C=C/B(O)O: 0.000
N#CC/C=C\B(O)O: 0.090

C11H14OS (±0.02 eV)

CC(=O)CSCc1ccc(C)cc1: 0.000
CC(=O)CSCCc1ccccc1: 0.128
S[C@@H]1CCC[C@@H](c2ccccc2)O1: 0.234
S[C@@H]1CO[C@H](Cc2ccccc2)C1: 0.384
S[C@@H]1C[C@@H](Cc2ccccc2)CO1: 0.408
CS[C@@H]1C[C@H](c2ccccc2)CO1: 0.458
CS[C@@H]1CO[C@@H](c2ccccc2)C1: 0.559
C=C(C)CSCOc1ccccc1: 1.074
C=C(C)[C@@H](c1ccccc1)[S@@](C)=O: 1.307
C=CC[C@@H](c1ccccc1)[S@](C)=O: 1.359
c1ccc(OCSCC2CC2)cc1: 1.518
C[S@@](=O)[C@H](c1ccccc1)C1CC1: 1.625

C11H9F3O (±0.011 eV)

O=C(/C=C/C(F)(F)F)Cc1ccccc1: 0.000
O=C(/C=C\C(F)(F)F)Cc1ccccc1: 0.207

C15H27N3O2 (±0.013 eV)

C[C@]1(N)C[C@@H](C(=O)O[C@@H]2CNC[C@@H]3CCCCN[C@H]32)C1: 0.000
C[C@]1(N)C[C@@H](C(=O)O[C@@H]2CNC[C@H]3CCCCN[C@@H]32)C1: 0.031
C[C@]1(N)C[C@@H](C(=O)O[C@@H]2CNC[C@@H]3CCCCN[C@@H]32)C1: 0.041
C[C@]1(N)C[C@@H](C(=O)O[C@@H]2CNC[C@H]3CCCCN[C@H]32)C1: 0.048